Calculated conformers of COC(=O)/C=C/[C@H]1C[C@H]1S (isolated molecules, atoms numbered as in the SMILES, hydrogens last, ±0.4 kJ/mol):

conformer: shape | ΔE (kJ/mol)
1: C1-O2-C3-O4 0°; O2-C3-C5-C6 180°; C5-C6-C7-C8 146°; C8-C9-S10-H20 142° | 0.0
2: C1-O2-C3-O4 0°; O2-C3-C5-C6 1°; C5-C6-C7-C8 147°; C8-C9-S10-H20 142° | 1.8
3: C1-O2-C3-O4 0°; O2-C3-C5-C6 -179°; C5-C6-C7-C8 145°; C8-C9-S10-H20 -73° | 2.6
4: C1-O2-C3-O4 0°; O2-C3-C5-C6 -179°; C5-C6-C7-C8 -7°; C8-C9-S10-H20 142° | 7.0
5: C1-O2-C3-O4 0°; O2-C3-C5-C6 1°; C5-C6-C7-C8 18°; C8-C9-S10-H20 -76° | 11.9